Conformers (computed, gas phase, atoms numbered as in the SMILES, hydrogens last, ±0.004 eV)

COC(=O)[C@@H]1CO[C@@H]2C[C@H](N)C[C@H](P(C)C)[C@@]21C#N:

conformer: shape | relative energy (eV)
1: C1-O2-C3-O4 3°; O2-C3-C5-C6 -95°; C9-C10-N11-H30 -60°; C12-C13-P14-C15 159° | 0.000
2: C1-O2-C3-O4 3°; O2-C3-C5-C6 -97°; C9-C10-N11-H30 176°; C12-C13-P14-C15 60° | 0.016
3: C1-O2-C3-O4 -4°; O2-C3-C5-C6 -32°; C9-C10-N11-H30 66°; C12-C13-P14-C15 -34° | 0.053
4: C1-O2-C3-O4 7°; O2-C3-C5-C6 -164°; C9-C10-N11-H30 63°; C12-C13-P14-C15 80° | 0.089

COC(=O)[C@@H]1CO[C@@H]2C[C@H](N)C[C@H](P(C)C)[C@]21C#N:

1: C1-O2-C3-O4 6°; O2-C3-C5-C6 -123°; C9-C10-N11-H30 -64°; C12-C13-P14-C15 -30°; O7 on C8 equatorial; N11 on C10 equatorial; P14 on C13 equatorial; C18 on C17 axial; C5 on C17 equatorial | 0.000
2: C1-O2-C3-O4 0°; O2-C3-C5-C6 -65°; C9-C10-N11-H30 57°; C12-C13-P14-C15 -50°; O7 on C8 equatorial; N11 on C10 equatorial; P14 on C13 equatorial; C18 on C17 axial; C5 on C17 equatorial | 0.001
3: C1-O2-C3-O4 2°; O2-C3-C5-C6 -84°; C9-C10-N11-H30 178°; C12-C13-P14-C15 -49°; O7 on C8 equatorial; N11 on C10 equatorial; P14 on C13 equatorial; C18 on C17 axial; C5 on C17 equatorial | 0.003
4: C1-O2-C3-O4 -4°; O2-C3-C5-C6 88°; C9-C10-N11-H30 58°; C12-C13-P14-C15 -39°; O7 on C8 equatorial; N11 on C10 equatorial; P14 on C13 equatorial; C18 on C17 axial; C5 on C17 equatorial | 0.010
5: C1-O2-C3-O4 -4°; O2-C3-C5-C6 95°; C9-C10-N11-H30 58°; C12-C13-P14-C15 58°; O7 on C8 equatorial; N11 on C10 equatorial; P14 on C13 equatorial; C18 on C17 axial; C5 on C17 equatorial | 0.012